Enthalpies of isomers, computed (isolated molecules, 298.15 K)

C8H9F3N2O4S (±0.8 kcal/mol)

isomer,relative enthalpy (kcal/mol)
CS(=O)(=O)Cc1cnc(OC(F)(F)F)cc1NO,26.9
C[C@@H](OCOC(=O)c1cc(S)n[nH]1)OC(F)(F)F,0.0

C7H12BNO4 (±0.6 kcal/mol)

isomer,relative enthalpy (kcal/mol)
C[C@@H](CB(O)O)OC(=O)CCC#N,25.2
CC(C)[C@@H]1C(=O)NC(=O)[C@H]1B(O)O,0.0
C[C@@H](CCC#N)OC(=O)CB(O)O,21.8

C14H21ClN6O2 (±0.3 kcal/mol)

isomer,relative enthalpy (kcal/mol)
Nc1nnc(Cl)cc1[C@@H](CO)NC(=O)N1CC[C@H]2CCNC[C@H]21,0.0
Nc1nnc(Cl)cc1[C@@H](CO)NC(=O)N1CC[C@@H]2CCNC[C@@H]21,0.4
Nc1nnc(Cl)cc1[C@@H](CO)NC(=O)N1CC[C@@H]2CCNC[C@H]21,2.8
Nc1nnc(Cl)cc1[C@@H](CO)NC(=O)N1CC[C@H]2CCNC[C@@H]21,1.7

C15H19NO (±0.3 kcal/mol)

isomer,relative enthalpy (kcal/mol)
CC(=O)N[C@@H]1C=CCC[C@H]1c1ccc(C)cc1,0.0
CC(=O)N[C@@H]1C=CCC[C@@H]1c1ccc(C)cc1,0.4